Computed isomers (gas phase, 298.15 K)

**C11H20FO5P (±0.3 kcal/mol)**

isomer: relative enthalpy (kcal/mol)
- COC(=O)O[C@H]1C[C@H](F)[C@H](O)[C@H](P(C)C)[C@H]1OC: 0.0
- COC(=O)O[C@H]1C[C@H](F)[C@H](O)[C@@H](P(C)C)[C@H]1OC: 0.9
- COC(=O)O[C@H]1C[C@H](F)[C@@H](O)[C@@H](P(C)C)[C@@H]1OC: 2.1
- COC(=O)O[C@H]1C[C@H](F)[C@H](O)[C@@H](P(C)C)[C@@H]1OC: 3.5

**C12H18N4O2S (±0.3 kcal/mol)**

- NS(=O)(=O)[C@H]1[C@H](CCc2ncncn2)C[C@H]2CC[C@H]21: 0.0
- NS(=O)(=O)[C@H]1[C@H](CCc2ncncn2)C[C@@H]2CC[C@@H]21: 0.1
- NS(=O)(=O)[C@H]1[C@H](CCc2ncncn2)C[C@H]2CC[C@@H]21: 17.0
- NS(=O)(=O)[C@H]1[C@H](CCc2ncncn2)C[C@@H]2CC[C@H]21: 17.6

**C11H12F3NO2 (±0.7 kcal/mol)**

- CC(C)N(C(=O)O)c1ccc(C(F)(F)F)cc1: 0.0
- O=C(NCCc1ccccc1)OCC(F)(F)F: 5.1
- C[C@H](Cc1ccncc1)OC(=O)CC(F)(F)F: 11.9
- N[C@H](Cc1ccccc1)C(=O)OCC(F)(F)F: 13.7
- N[C@H](C(=O)OCCc1ccccc1)C(F)(F)F: 14.6
- CN(CO)C(=O)Cc1ccc(C(F)(F)F)cc1: 14.9
- CN(C)c1cccc(C(=O)OCC(F)(F)F)c1: 22.5
- N[C@](O)(C[C@H]1CO1)c1ccc(C(F)(F)F)cc1: 41.1

**C9H6N4O6S2 (±0.3 kcal/mol)**

- O=C(O[C@]1(C#C[N+](=O)[O-])SCN[C@@H]1C(=O)O)c1cnsn1: 0.0
- O=C(O[C@]1(C#C[N+](=O)[O-])SCN[C@H]1C(=O)O)c1cnsn1: 1.9

**C10H12N2O (±0.2 kcal/mol)**

- C=C[C@H](O/C=C\N)c1ccncc1: 0.0
- C=C[C@H](O/C=C/N)c1ccncc1: 3.8

**C8H13NO2S (±0.5 kcal/mol)**

- N[C@](O)(CCCO)c1cccs1: 0.0
- COCC[C@](N)(O)c1cccs1: 8.6
- COC(N)(Cc1cccs1)OC: 14.2
- C=CO[C@H](/C=C\NC(C)=O)SC: 20.3
- C[S@](=O)C[C@@](O)(C#N)C1CCC1: 37.9
- CS(=O)(=O)/C=C/C=C/C=C/CN: 39.6
- C#CCCN(C)/C=C/S(C)(=O)=O: 61.3
- C#CC/C=C/N(C)CS(C)(=O)=O: 66.0

**C20H31N3 (±0.3 kcal/mol)**

- C#Cc1[nH]c(CCC[C@]2(C)C[C@@H]3CCCCC[C@H]3N2)cc1NC: 0.0
- C#Cc1[nH]c(CCC[C@]2(C)C[C@H]3CCCCC[C@H]3N2)cc1NC: 1.9
- C#Cc1[nH]c(CCC[C@]2(C)C[C@@H]3CCCCC[C@@H]3N2)cc1NC: 3.6
- C#Cc1[nH]c(CCC[C@]2(C)C[C@H]3CCCCC[C@@H]3N2)cc1NC: 4.4

**C22H25N (±0.3 kcal/mol)**

- C(#C[C@H]1CCCC[C@@H]2CCCC[C@H]21)c1cccc2ncccc12: 0.0
- C(#C[C@H]1CCCC[C@H]2CCCC[C@@H]21)c1cccc2ncccc12: 0.4
- C(#C[C@H]1CCCC[C@H]2CCCC[C@H]21)c1cccc2ncccc12: 0.6
- C(#C[C@H]1CCCC[C@@H]2CCCC[C@@H]21)c1cccc2ncccc12: 2.3